Conformers, computed (gas phase, atoms numbered as in the SMILES, hydrogens last, machine-learned potential, ±0.4 kJ/mol)

CN(c1ccccc1)c1ccsc1

{"conformer": "1", "shape": "C1-N2-C3-C4 -115°; C1-N2-C9-C10 -172°", "relative_energy_kj_per_mol": 0.00}
{"conformer": "2", "shape": "C1-N2-C3-C4 171°; C1-N2-C9-C10 -62°", "relative_energy_kj_per_mol": 2.48}

CCc1cc2ccc(OC)cc2o1

{"conformer": "1", "shape": "C1-C2-C3-C4 0°; C7-C8-O9-C10 178°", "relative_energy_kj_per_mol": 0.00}
{"conformer": "2", "shape": "C1-C2-C3-C4 -117°; C7-C8-O9-C10 -178°", "relative_energy_kj_per_mol": 0.39}
{"conformer": "3", "shape": "C1-C2-C3-C4 -116°; C7-C8-O9-C10 0°", "relative_energy_kj_per_mol": 2.93}

C[C@H](C(N)=O)c1ccccc1

{"conformer": "1", "shape": "C1-C2-C3-N4 178°; C2-C3-N4-H16 19°; C1-C2-C6-C7 -112°", "relative_energy_kj_per_mol": 0.00}
{"conformer": "2", "shape": "C1-C2-C3-N4 169°; C2-C3-N4-H16 169°; C1-C2-C6-C7 70°", "relative_energy_kj_per_mol": 0.08}
{"conformer": "3", "shape": "C1-C2-C3-N4 -30°; C2-C3-N4-H16 13°; C1-C2-C6-C7 -130°", "relative_energy_kj_per_mol": 11.35}